# Reaction enthalpies from bond strengths (computed, isolated molecules, 298.15 K, bond dissociation enthalpies in kJ/mol, machine-learned potential, ±2 kJ/mol)

CC(=O)Oc1cocc1CO + Cl → OCCl + CC(=O)Oc1ccoc1
Broken: C-C in CC(=O)Oc1cocc1CO 455, Cl-H in Cl 431
Formed: C-Cl in OCCl 348, C-H in CC(=O)Oc1ccoc1 507
ΔH = 886 - 855 = 31 kJ/mol